Conformers, calculated (gas phase, atoms numbered as in the SMILES, hydrogens last, from a machine-learned potential, ±0.004 eV)

C[Si](C)(CC(=O)N[C@@]12CCCCN[C@H]1CCNCC2)C1OCCO1

| conformer | shape | ΔE (eV) |
| --- | --- | --- |
| 1 | C1-Si2-C4-C5 -54°; Si2-C4-C5-O6 92°; C4-C5-N7-C8 -175°; C5-N7-C8-C9 61°; C1-Si2-C20-O21 165°; hydrogen bond N7-H···N13 2.08 Å | 0.000 |
| 2 | C1-Si2-C4-C5 -79°; Si2-C4-C5-O6 71°; C4-C5-N7-C8 -177°; C5-N7-C8-C9 63°; C1-Si2-C20-O21 -178°; hydrogen bond N7-H···N13 2.05 Å | 0.052 |
| 3 | C1-Si2-C4-C5 -53°; Si2-C4-C5-O6 96°; C4-C5-N7-C8 170°; C5-N7-C8-C9 60°; C1-Si2-C20-O21 155°; hydrogen bond N7-H···O21 2.08 Å | 0.082 |
| 4 | C1-Si2-C4-C5 -169°; Si2-C4-C5-O6 -54°; C4-C5-N7-C8 -170°; C5-N7-C8-C9 64°; C1-Si2-C20-O21 -52°; hydrogen bond N7-H···N13 2.09 Å | 0.124 |
| 5 | C1-Si2-C4-C5 25°; Si2-C4-C5-O6 -108°; C4-C5-N7-C8 159°; C5-N7-C8-C9 60°; C1-Si2-C20-O21 -74°; hydrogen bond N7-H···N17 2.25 Å; hydrogen bond N7-H···O21 2.27 Å | 0.133 |

C[Si](C)(CC(=O)N[C@@]12CCO[C@@H]1CSCC2)[C@@H]1CCC[C@@H](N)CC1

| conformer | shape | ΔE (eV) |
| --- | --- | --- |
| 1 | C1-Si2-C4-C5 -43°; Si2-C4-C5-O6 88°; C4-C5-N7-C8 176°; C5-N7-C8-C9 58°; C1-Si2-C17-C18 -68° | 0.000 |
| 2 | C1-Si2-C4-C5 -64°; Si2-C4-C5-O6 52°; C4-C5-N7-C8 -176°; C5-N7-C8-C9 59°; C1-Si2-C17-C18 67° | 0.052 |
| 3 | C1-Si2-C4-C5 -46°; Si2-C4-C5-O6 91°; C4-C5-N7-C8 -177°; C5-N7-C8-C9 64°; C1-Si2-C17-C18 180°; N7 on C8 equatorial; C9 on C8 axial; O11 on C12 equatorial | 0.059 |
| 4 | C1-Si2-C4-C5 63°; Si2-C4-C5-O6 90°; C4-C5-N7-C8 -179°; C5-N7-C8-C9 -172°; C1-Si2-C17-C18 83° | 0.062 |
| 5 | C1-Si2-C4-C5 175°; Si2-C4-C5-O6 66°; C4-C5-N7-C8 179°; C5-N7-C8-C9 61°; C1-Si2-C17-C18 53° | 0.085 |